Relaxed molecules, calculated positions (Å). Atoms in no particular order

atom x y z
C1 0.311 1.295 -1.202
C2 1.320 2.327 -1.565
H3 -1.344 -3.491 2.396
H4 0.935 3.191 -2.090
O5 0.597 -2.633 2.430
C6 -0.326 -1.555 2.651
H7 0.747 0.484 -0.614
H8 -1.169 -1.620 0.640
C9 -1.648 1.003 0.077
O10 -0.239 0.717 -2.427
H11 3.326 2.955 -1.536
H12 -0.624 -3.222 4.066
C13 -0.889 -0.941 1.438
C14 0.171 -0.516 -2.729
F15 -0.227 -1.425 -1.821
C16 -1.053 0.375 1.295
C17 -0.664 -2.930 3.025
H18 2.978 1.323 -0.746
O19 -0.731 1.912 -0.545
H20 -0.025 -0.872 3.438
H21 -0.744 1.050 2.087
F22 1.502 -0.624 -2.803
C23 2.608 2.196 -1.265
F24 -0.342 -0.860 -3.896
H25 -2.506 1.618 0.335
H26 -1.966 0.243 -0.639

Bonds of each atom but hydrogen, with their lengths:
C1: C2 1.488, H7 1.093, O10 1.462, O19 1.378
C2: C1 1.488, H4 1.082, C23 1.329
O5: C6 1.436, C17 1.426
C6: O5 1.436, C13 1.472, C17 1.464, H20 1.085
C9: C16 1.494, O19 1.433, H25 1.087, H26 1.092
O10: C1 1.462, C14 1.334
C13: C6 1.472, H8 1.085, C16 1.334
C14: O10 1.334, F15 1.345, F22 1.337, F24 1.320
F15: C14 1.345
C16: C9 1.494, C13 1.334, H21 1.086
C17: H3 1.083, O5 1.426, C6 1.464, H12 1.082
O19: C1 1.378, C9 1.433
F22: C14 1.337
C23: C2 1.329, H11 1.079, H18 1.081
F24: C14 1.320

Double bonds: C2=C23, C13=C16

C1 [C@@H]: H7, O19, O10 clockwise seen from C2
C16=C13 E: C9 and C6 on opposite sides

SMILES: C=C[C@@H](OC/C=C/[C@H]1CO1)OC(F)(F)F

Atoms in the order of the SMILES: C23, C2, C1, O19, C9, C16, C13, C6, C17, O5, O10, C14, F22, F15, F24

atom x y z
H1 1.038 1.348 -3.657
H2 1.783 -0.245 -1.883
N3 -0.576 1.278 4.431
C4 0.301 0.733 -3.144
C5 -0.039 -0.654 -3.731
H6 0.426 1.418 4.438
C7 0.744 -0.184 0.665
H8 -1.947 -0.233 4.011
H9 0.815 -1.079 -4.257
C10 -0.866 -0.073 4.000
C11 -0.122 -1.190 -2.285
N12 0.265 0.338 1.893
H13 -0.930 1.931 3.744
H14 0.261 -2.183 -2.071
O15 1.399 -1.197 0.602
H16 -0.537 -1.507 2.334
C17 -0.355 -0.475 2.647
H18 -0.921 -0.738 -4.361
H19 -0.604 1.321 -2.982
C20 0.414 0.684 -0.522
H21 0.971 1.617 -0.399
H22 -0.642 0.958 -0.461
H23 -0.461 -0.781 4.726
H24 -1.140 -1.106 -1.897
C25 0.727 0.021 -1.841

Bonds of each atom but hydrogen, with their lengths:
N3: H6 1.012, C10 1.447, H13 1.012
C4: H1 1.088, C5 1.544, H19 1.091, C25 1.545
C5: C4 1.544, H9 1.089, C11 1.544, H18 1.087
C7: N12 1.418, O15 1.208, C20 1.507
C10: N3 1.447, H8 1.093, C17 1.501, H23 1.092
C11: C5 1.544, H14 1.086, H24 1.093, C25 1.544
N12: C7 1.418, C17 1.270
O15: C7 1.208
C17: C10 1.501, N12 1.270, H16 1.094
C20: C7 1.507, H21 1.094, H22 1.093, C25 1.509
C25: H2 1.090, C4 1.545, C11 1.544, C20 1.509

Double bonds: C7=O15, N12=C17

C17=N12 E: C10 and C7 on opposite sides

SMILES: NC/C=N/C(=O)CC1CCC1

Atoms in the order of the SMILES: N3, C10, C17, N12, C7, O15, C20, C25, C11, C5, C4